## Computed geometry and vibrations (gas phase, Å, at the energy minimum)

### CO[C@@H](F)CC=O, C4H7FO2

Vibrational wavenumbers, cm⁻¹: 70, 100, 124, 163, 205, 289, 347, 508, 563, 707, 720, 929, 943, 1034, 1086, 1118, 1187, 1189, 1219, 1282, 1328, 1393, 1419, 1439, 1465, 1492, 1503, 1519, 1782, 2943, 3032, 3055, 3066, 3107, 3109, 3165
Zero-point energy: 3.013 eV
Entropy at 298.15 K (vibrations below 60 cm^-1 counted as 60): 368.4 J/(mol K)
Rotational constants (GHz): 3.972, 1.916, 1.447

14
CO[C@@H](F)CC=O
C -0.6544 0.8324 -1.0242
H -1.7046 0.5405 -0.9890
H -1.1848 2.8993 -0.4279
H -0.4134 1.0465 -2.0678
C 0.1991 -0.3013 -0.5229
C -0.4510 2.0980 -0.2360
H 0.7104 -2.5567 0.7640
C 0.5066 -1.6587 1.3452
F 0.2164 -1.3041 -1.4893
O -0.3544 -0.7802 0.6334
H -0.0095 -1.9255 2.2607
H 1.4437 -1.1547 1.5882
O 0.4556 2.2719 0.5408
H 1.2402 -0.0073 -0.3753

### CO[C@@H](F)CCC(C)=O, C6H11FO2

Vibrational wavenumbers, cm⁻¹: 26, 48, 81, 97, 129, 175, 217, 240, 301, 351, 458, 476, 522, 573, 618, 760, 810, 880, 960, 999, 1006, 1046, 1099, 1133, 1176, 1188, 1210, 1224, 1242, 1288, 1358, 1387, 1397, 1411, 1448, 1458, 1474, 1476, 1487, 1492, 1502, 1522, 1773, 3027, 3041, 3047, 3066, 3073, 3085, 3104, 3116, 3129, 3159, 3164
Zero-point energy: 4.558 eV
Entropy at 298.15 K (vibrations below 60 cm^-1 counted as 60): 429.1 J/(mol K)
Rotational constants (GHz): 3.471, 0.784, 0.750

20
CO[C@@H](F)CCC(C)=O
H 0.7938 0.4695 1.6609
C -1.1600 0.2674 -0.2485
C 0.7988 -0.4936 1.1463
H -0.5444 -1.7330 0.0070
C 1.8805 -0.4622 0.0878
H -3.9892 0.4030 -1.7997
H -1.2753 -0.9935 1.4337
H -0.5570 0.4795 -1.1337
H 3.9557 -0.1060 -0.2744
H -2.3936 0.8606 -2.4365
H 3.5897 -0.7605 1.3412
C -3.0182 0.8119 -1.5419
H -3.1393 1.8123 -1.1290
H 3.2372 0.9219 0.9899
C -0.5817 -0.8275 0.6101
C 3.2595 -0.0785 0.5574
O -2.4460 -0.0661 -0.5837
H 1.1031 -1.2287 1.8955
O 1.6526 -0.7362 -1.0709
F -1.1662 1.4598 0.4884

### CO[C@@H](F)CCO, C4H9FO2

Vibrational wavenumbers, cm⁻¹: 69, 114, 156, 181, 229, 294, 375, 438, 484, 553, 668, 843, 904, 943, 998, 1075, 1111, 1113, 1175, 1189, 1227, 1232, 1280, 1384, 1394, 1404, 1427, 1453, 1470, 1489, 1501, 1522, 1522, 3030, 3032, 3033, 3062, 3108, 3114, 3116, 3165, 3818
Zero-point energy: 3.701 eV
Entropy at 298.15 K (vibrations below 60 cm^-1 counted as 60): 367.8 J/(mol K)
Rotational constants (GHz): 3.816, 1.940, 1.513

16
CO[C@@H](F)CCO
O 1.4560 -1.3372 1.2419
H 0.7027 -0.8295 1.5550
H 2.5490 -1.4868 -0.4377
O -0.7868 0.2368 0.6164
C 1.7740 -0.8340 -0.0418
C 0.5807 -0.8395 -0.9872
H 2.1882 0.1757 0.0227
C -1.7981 1.1855 0.9325
C -0.4036 0.2677 -0.7082
F 0.2044 1.4918 -0.9742
H -1.2803 0.2336 -1.3621
H -2.6592 1.0514 0.2750
H -2.0926 0.9975 1.9592
H 0.9199 -0.7170 -2.0164
H 0.0647 -1.7967 -0.9103
H -1.4192 2.2007 0.8352

### COC[C@@H](C)F, C4H9FO

Vibrational wavenumbers, cm⁻¹: 87, 101, 183, 226, 244, 331, 410, 465, 489, 870, 944, 975, 1007, 1118, 1165, 1172, 1191, 1202, 1240, 1267, 1345, 1388, 1425, 1437, 1483, 1497, 1501, 1504, 1514, 1532, 2987, 3000, 3032, 3051, 3057, 3078, 3135, 3145, 3146
Zero-point energy: 3.530 eV
Entropy at 298.15 K (vibrations below 60 cm^-1 counted as 60): 352.3 J/(mol K)
Rotational constants (GHz): 7.492, 1.898, 1.622

15
COC[C@@H](C)F
H -1.3985 -0.8826 2.6321
O -0.6415 -0.4941 0.8003
H -0.3856 -0.8212 -1.7680
H 0.2730 2.0807 -1.0916
H -0.5690 1.5279 -2.5488
C 0.5715 -0.3886 0.0958
H 0.1690 -0.0437 2.6519
C 0.2454 -0.0419 -1.3399
H 1.1259 -1.3328 0.1276
F 1.4538 -0.0651 -2.0375
H -1.3306 1.3408 -0.9587
C -0.3863 1.3147 -1.4981
H 1.2061 0.3963 0.5258
H 0.0921 -1.7746 2.2537
C -0.4254 -0.8160 2.1552